Conformers of CS(=O)(=O)c1ncncc1O[C@@]1(O)CCCC[C@@H]1F, calculated (gas phase, atoms numbered as in the SMILES, hydrogens last, ±0.004 eV)

{"conformer": "1", "shape": "C1-S2-C5-N6 -3°; C9-C10-O11-C12 86°; C10-O11-C12-O13 30°; O11-C12-O13-H25 69°; O11 on C12 axial; O13 on C12 equatorial; F19 on C18 axial; hydrogen bond O13-H···O3 1.91 Å", "energy_above_the_lowest_ev": 0.000}
{"conformer": "2", "shape": "C1-S2-C5-N6 2°; C9-C10-O11-C12 -83°; C10-O11-C12-O13 -46°; O11-C12-O13-H25 -58°; O11 on C12 equatorial; O13 on C12 axial; F19 on C18 equatorial; hydrogen bond O13-H···O4 1.88 Å", "energy_above_the_lowest_ev": 0.000}
{"conformer": "3", "shape": "C1-S2-C5-N6 1°; C9-C10-O11-C12 -48°; C10-O11-C12-O13 -8°; O11-C12-O13-H25 -134°; O11 on C12 axial; O13 on C12 equatorial; F19 on C18 axial", "energy_above_the_lowest_ev": 0.120}
{"conformer": "4", "shape": "C1-S2-C5-N6 122°; C9-C10-O11-C12 84°; C10-O11-C12-O13 112°; O11-C12-O13-H25 -59°; O11 on C12 equatorial; O13 on C12 axial; F19 on C18 equatorial; hydrogen bond O13-H···O4 1.85 Å", "energy_above_the_lowest_ev": 0.178}
{"conformer": "5", "shape": "C1-S2-C5-N6 -1°; C9-C10-O11-C12 91°; C10-O11-C12-O13 24°; O11-C12-O13-H25 68°; hydrogen bond O13-H···O3 1.86 Å", "energy_above_the_lowest_ev": 0.224}